Relaxed molecules, calculated positions (Å). Atoms in the order of the SMILES, hydrogens last

21
C6H11NO3
C -0.851 -1.323 -3.208
O -1.138 -0.674 -1.989
C -0.057 -0.752 -1.090
C -0.435 0.020 0.143
N -0.530 1.470 -0.060
C 0.419 1.785 0.867
O 0.816 2.826 1.333
C 0.700 0.305 1.158
C 0.460 -0.026 2.616
O 1.412 0.622 3.431
H -0.631 -2.383 -3.048
H -1.731 -1.232 -3.838
H 0.003 -0.859 -3.709
H 0.846 -0.318 -1.536
H 0.153 -1.796 -0.827
H -1.334 -0.402 0.595
H -1.208 2.033 -0.545
H 1.688 -0.023 0.837
H -0.561 0.264 2.891
H 0.564 -1.095 2.799
H 1.415 1.554 3.184

Bonds of each atom but hydrogen, with their lengths:
C1: O2 1.411, H11 1.094, H12 1.086, H13 1.093
O2: C1 1.411, C3 1.408
C3: O2 1.408, C4 1.503, H14 1.097, H15 1.097
C4: C3 1.503, N5 1.467, C8 1.549, H16 1.091
N5: C4 1.467, C6 1.364, H17 1.006
C6: N5 1.364, O7 1.208, C8 1.534
O7: C6 1.208
C8: C4 1.549, C6 1.534, C9 1.514, H18 1.089
C9: C8 1.514, O10 1.411, H19 1.096, H20 1.090
O10: C9 1.411, H21 0.964

Double bond: C6=O7

SMILES: COC[C@@H]1NC(=O)[C@H]1CO


26
C9H13FO2Si
C -0.967 0.820 2.721
O -0.983 0.238 1.430
C 0.034 -0.719 1.203
O 1.316 -0.138 1.311
Si 0.041 -2.169 2.454
C -0.222 -1.237 -0.221
C -0.001 -0.177 -1.266
C 1.217 -0.095 -1.939
C 1.457 0.903 -2.882
C 0.453 1.814 -3.138
F 0.668 2.778 -4.049
C -0.769 1.768 -2.492
C -0.989 0.770 -1.553
H -1.267 0.098 3.485
H 0.019 1.214 2.965
H -1.689 1.631 2.703
H 1.426 0.467 0.566
H 0.898 -3.234 1.903
H -1.339 -2.672 2.602
H 0.562 -1.747 3.766
H 0.451 -2.075 -0.405
H -1.246 -1.609 -0.263
H 1.990 -0.825 -1.733
H 2.395 0.969 -3.412
H -1.526 2.503 -2.726
H -1.932 0.724 -1.029

Bonds of each atom but hydrogen, with their lengths:
C1: O2 1.416, H14 1.093, H15 1.089, H16 1.086
O2: C1 1.416, C3 1.415
C3: O2 1.415, O4 1.412, Si5 1.915, C6 1.537
O4: C3 1.412, H17 0.966
Si5: C3 1.915, H18 1.474, H19 1.476, H20 1.473
C6: C3 1.537, C7 1.505, H21 1.090, H22 1.090
C7: C6 1.505, C8 1.394, C13 1.398
C8: C7 1.394, C9 1.394, H23 1.083
C9: C8 1.394, C10 1.380, H24 1.079
C10: C9 1.380, F11 1.344, C12 1.383
F11: C10 1.344
C12: C10 1.383, C13 1.388, H25 1.081
C13: C7 1.398, C12 1.388, H26 1.080

Aromatic bonds: C7:C8, C7:C13, C8:C9, C9:C10, C10:C12, C12:C13

SMILES: CO[C@@](O)([SiH3])Cc1ccc(F)cc1